Effects of one substituent, calculated (gas phase, 298.15 K, ±0.5 kcal/mol)

Bond dissociation enthalpy:

| substituent | molecule | product | bond dissociation enthalpy (kcal/mol) |
| --- | --- | --- | --- |
| hydroxy | CCOCO | [CH2]C + [O]CO | 84.8 |
| cyano | CCOCC#N | [CH2]C + N#CC[O] | 88.7 |
| acetoxy | CCOCOC(C)=O | [CH2]C + CC(=O)OC[O] | 84.9 |
| methylsulfonyl | CCOCS(C)(=O)=O | [CH2]C + CS(=O)(=O)C[O] | 88.8 |
| vinyl | C=CCOCC | C=CC[O] + [CH2]C | 86.1 |
| carbamoyl | CCOCC(N)=O | [CH2]C + NC(=O)C[O] | 85.9 |
| amino | CCOCN | [CH2]C + NC[O] | 85.2 |
| acetyl | CCOCC(C)=O | [CH2]C + CC(=O)C[O] | 85.3 |
| carboxy | CCOCC(=O)O | [CH2]C + [O]CC(=O)O | 87.1 |
| 4-chlorophenyl | CCOCc1ccc(Cl)cc1 | [CH2]C + [O]Cc1ccc(Cl)cc1 | 86.1 |
| trifluoromethyl | CCOCC(F)(F)F | [CH2]C + [O]CC(F)(F)F | 86.9 |
| methoxycarbonyl | CCOCC(=O)OC | [CH2]C + COC(=O)C[O] | 87.6 |
| H | CCOC | [CH2]C + C[O] | 85.7 |
| formyl | CCOCC=O | [CH2]C + [O]CC=O | 86.3 |
| ethyl | CCCOCC | CCC[O] + [CH2]C | 85.8 |
| chloro | CCOCCl | [CH2]C + [O]CCl | 86.3 |
| mercapto | CCOCS | [CH2]C + [O]CS | 86.0 |
| hydroxymethyl | CCOCCO | [CH2]C + [O]CCO | 86.5 |
| methylthio | CCOCSC | [CH2]C + CSC[O] | 85.0 |
| dimethylamino | CCOCN(C)C | [CH2]C + CN(C)C[O] | 85.1 |
| acetamido | CCOCNC(C)=O | [CH2]C + CC(=O)NC[O] | 86.6 |
| benzyl | CCOCCc1ccccc1 | [CH2]C + [O]CCc1ccccc1 | 85.9 |
| ethynyl | C#CCOCC | C#CC[O] + [CH2]C | 87.0 |
| nitro | CCOC[N+](=O)[O-] | [CH2]C + [O]C[N+](=O)[O-] | 88.1 |
| tert-butyl | CCOCC(C)(C)C | [CH2]C + CC(C)(C)C[O] | 85.3 |
| aminomethyl | CCOCCN | [CH2]C + NCC[O] | 86.1 |
| fluoro | CCOCF | [CH2]C + [O]CF | 84.4 |
| methyl | diethyl ether (CCOCC) | [CH2]C + CC[O] | 85.9 |
| phenyl | CCOCc1ccccc1 | [CH2]C + [O]Cc1ccccc1 | 85.9 |
| isopropyl | CCOCC(C)C | [CH2]C + CC(C)C[O] | 85.7 |
| methoxy | CCOCOC | [CH2]C + COC[O] | 85.2 |
| bromo | CCOCBr | [CH2]C + [O]CBr | 86.7 |
| cyclopropyl | CCOCC1CC1 | [CH2]C + [O]CC1CC1 | 85.2 |
| trifluoromethoxy | CCOCOC(F)(F)F | [CH2]C + [O]COC(F)(F)F | 86.5 |

Deprotonation enthalpy:

| substituent | molecule | product | deprotonation enthalpy (kcal/mol) |
| --- | --- | --- | --- |
| isopropenyl | C=C(C)C(CC=O)CCCl | C=C(C)C([CH-]C=O)CCCl | 355.9 |
| fluoromethyl | O=CCC(CF)CCCl | O=C[CH-]C(CF)CCCl | 354.6 |
| tert-butyl | CC(C)(C)C(CC=O)CCCl | CC(C)(C)C([CH-]C=O)CCCl | 352.4 |
| ethyl | CCC(CC=O)CCCl | CCC([CH-]C=O)CCCl | 353.1 |
| propargyl | C#CCC(CC=O)CCCl | C#CCC([CH-]C=O)CCCl | 350.7 |
| H | O=CCCCCCl | O=C[CH-]CCCCl | 355.9 |

Proton affinity:

| substituent | molecule | product | proton affinity (kcal/mol) |
| --- | --- | --- | --- |
| dihydroxyboryl | O=CN(CS)CB(O)O | OB(O)CN(C=[OH+])CS | 211.3 |
| 2-hydroxyethyl | O=CN(CS)CCCO | OCCCN(C=[OH+])CS | 217.4 |
| trifluoromethyl | O=CN(CS)CC(F)(F)F | [OH+]=CN(CS)CC(F)(F)F | 199.6 |
| bromo | O=CN(CS)CBr | [OH+]=CN(CS)CBr | 200.4 |
| H | CN(C=O)CS | CN(C=[OH+])CS | 207.4 |
| 4-(trifluoromethyl)phenyl | O=CN(CS)Cc1ccc(C(F)(F)F)cc1 | [OH+]=CN(CS)Cc1ccc(C(F)(F)F)cc1 | 207.0 |
| chloromethyl | O=CN(CS)CCCl | [OH+]=CN(CS)CCCl | 207.5 |